Computed enthalpies of isomers (gas phase, 298.15 K)

C7H9F3O2S (±1 kJ/mol):

isomer	ΔH relative to the lowest isomer listed (kJ/mol)
C=C[C@@H](OC)S/C=C/OC(F)(F)F	9
C=C[C@@H](OC)S/C=C\OC(F)(F)F	0

C13H23NS (±1 kJ/mol):

isomer	ΔH relative to the lowest isomer listed (kJ/mol)
C1C[C@@H]2CNCC[C@H]3CCSCC[C@]32C1	5
C1C[C@@H]2CNCC[C@@H]3CCSCC[C@]32C1	4
C1C[C@@H]2CNCC[C@H]3CCSCC[C@@]32C1	1
C1C[C@@H]2CNCC[C@@H]3CCSCC[C@@]32C1	0

C13H16O2 (±1 kJ/mol):

isomer	ΔH relative to the lowest isomer listed (kJ/mol)
CC(C)[C@@H]1C[C@@H](c2ccccc2)C(=O)O1	2
CC(C)[C@@H]1C[C@H](c2ccccc2)C(=O)O1	0

C11H14O3S (±1 kJ/mol):

isomer	ΔH relative to the lowest isomer listed (kJ/mol)
CS(=O)(=O)[C@@H](O)/C=C\Cc1ccccc1	3
CS(=O)(=O)[C@@H](O)/C=C/Cc1ccccc1	0

C7H7NO3 (±2 kJ/mol):

isomer	ΔH relative to the lowest isomer listed (kJ/mol)
N#CCOC(=O)/C=C/[C@@H]1CO1	175
N#C/C=C/C(=O)OC[C@@H]1CO1	165
C#C/C=C/C(=O)OCC(N)=O	119
N#CCCC(=O)/C=C/C(=O)O	0

C4H10O2S (±0.7 kJ/mol):

isomer	ΔH relative to the lowest isomer listed (kJ/mol)
C[C@@H](CO)[S@](C)=O	4
C[C@@H](CO)[S@@](C)=O	0